## Conformers (calculated, gas phase, atoms numbered as in the SMILES, hydrogens last, from a machine-learned potential, ±0.4 kJ/mol)

### NCCS(=O)(=O)NCO

conformer: shape, ΔE (kJ/mol)
- 1: H10-N1-C2-C3 -73°; N1-C2-C3-S4 -178°; C2-C3-S4-O5 -47°; C3-S4-N7-C8 96°; S4-N7-C8-O9 72°; hydrogen bond O9-H···O6 2.17 Å, 0.00
- 2: H10-N1-C2-C3 168°; N1-C2-C3-S4 180°; C2-C3-S4-O5 61°; C3-S4-N7-C8 -98°; S4-N7-C8-O9 -72°; hydrogen bond O9-H···O5 2.19 Å, 0.55
- 3: H10-N1-C2-C3 61°; N1-C2-C3-S4 -178°; C2-C3-S4-O5 -180°; C3-S4-N7-C8 -99°; S4-N7-C8-O9 -71°; hydrogen bond O9-H···O5 2.17 Å, 0.97
- 4: H10-N1-C2-C3 75°; N1-C2-C3-S4 -179°; C2-C3-S4-O5 66°; C3-S4-N7-C8 -100°; S4-N7-C8-O9 -71°; hydrogen bond O9-H···O5 2.19 Å, 1.26
- 5: H10-N1-C2-C3 -60°; N1-C2-C3-S4 179°; C2-C3-S4-O5 -64°; C3-S4-N7-C8 100°; S4-N7-C8-O9 71°; hydrogen bond O9-H···O5 2.18 Å, 2.12

### NCNS(=O)(=O)CBr

- 1: H9-N1-C2-N3 -58°; N1-C2-N3-S4 121°; C2-N3-S4-O5 150°; N3-S4-C7-Br8 62°, 0.00
- 2: H9-N1-C2-N3 -157°; N1-C2-N3-S4 -117°; C2-N3-S4-O5 -166°; N3-S4-C7-Br8 -64°, 1.64
- 3: H9-N1-C2-N3 74°; N1-C2-N3-S4 -165°; C2-N3-S4-O5 48°; N3-S4-C7-Br8 -54°, 3.28
- 4: H9-N1-C2-N3 100°; N1-C2-N3-S4 -60°; C2-N3-S4-O5 -147°; N3-S4-C7-Br8 65°, 6.15